## (LiOH)2 clusters (±0.5 kcal/mol), calculated

isomer: A, B, C, D, E, F
shape: flat, long, long, long, long, round
neighbours per atom: 2.0, 2.7, 2.3, 2.3, 2.0, 2.7
relative energy (kcal/mol): 0, 120, 124, 125, 126, 129

Isomer A (Å):
O -0.670 0.880 -0.780
H 1.363 -1.326 1.331
O 0.835 -0.755 0.786
Li -0.049 0.768 0.866
Li 0.214 -0.643 -0.860
H -1.196 1.451 -1.327

Neighbours:
H: 2 with 1 O
Li: 2 with 2 O
O: 2 with 1 H and 2 Li

Isomer B (Å):
atom,x,y,z
H,0.102,-1.337,1.420
Li,-1.170,-0.731,0.373
H,-0.449,1.770,-0.590
O,-0.315,1.020,-0.008
Li,1.058,-0.391,0.290
O,-0.180,-0.082,-1.040

Neighbours:
H: 1 with 2 Li, 1 with 1 O
Li: 2 with 1 H and 2 O
O: 1 with 1 H and 2 Li and 1 O, 1 with 2 Li and 1 O

Isomer C (Å):
atom,x,y,z
O,0.335,-0.934,-0.113
O,0.591,0.057,-1.198
Li,-0.989,-0.497,1.061
H,-0.167,-0.066,-1.771
H,-0.537,1.066,1.623
Li,0.796,0.787,0.499

Neighbours:
H: 1 with 1 O, 1 with 2 Li
Li: 1 with 1 H and 1 O, 1 with 1 H and 2 O
O: 1 with 2 Li and 1 O, 1 with 1 H and 1 Li and 1 O

## (MgS)3 clusters (from a machine-learned potential, ±0.05 eV)

| isomer | shape | neighbours per atom | relative energy (eV) |
| --- | --- | --- | --- |
| A | flat | 2.0 | 0.0 |
| B | compact | 2.7 | 1.3 |
| C | compact | 2.3 | 2.6 |
| D | compact | 2.7 | 2.9 |
| E | compact | 2.7 | 2.9 |
| F | flat | 2.3 | 3.1 |

Isomer A (Å):
Mg (1.91, 0.15, 0.03); Mg (0.83, 0.76, 2.98); S (-1.40, 0.38, 2.88); S (2.87, 0.81, 1.98); Mg (-1.21, -0.15, 0.69); S (0.07, -0.45, -1.16)

Neighbours:
Mg: 3 with 2 S
S: 3 with 2 Mg

Isomer B (Å):
atom,x,y,z
S,1.407,1.424,1.856
S,0.408,0.326,-1.359
S,-2.006,-0.101,1.488
Mg,2.137,1.286,-0.274
Mg,-0.785,1.602,0.537
Mg,0.169,-0.668,0.991

Neighbours:
Mg: 2 with 3 S, 1 with 2 S
S: 2 with 3 Mg, 1 with 2 Mg

Isomer C (Å):
S (0.61, 0.39, -2.78); S (-0.34, -0.40, 1.44); S (-1.54, 0.75, -2.62); Mg (-0.07, 2.45, -1.62); Mg (-0.52, -0.51, -0.83); Mg (0.02, 1.83, 1.10)

Neighbours:
Mg: 1 with 2 S, 1 with 3 S, 1 with 1 S
S: 2 with 2 Mg and 1 S, 1 with 2 Mg

## (RbCl)3 clusters (±0.5 kcal/mol)

| isomer | shape | neighbours per atom | relative energy (kcal/mol) |
| --- | --- | --- | --- |
| A | flat | 2.3 | 0 |
| B | flat | 2.0 | 2 |
| C | flat | 2.0 | 2 |

Isomer A (Å):
Cl (-0.16, -1.68, 1.09); Cl (0.19, 0.47, -2.67); Rb (1.31, -1.98, -1.54); Rb (-1.39, 1.10, -0.12); Rb (-1.57, -0.99, 3.68); Cl (-2.71, 1.50, 2.63)

Neighbours:
Cl: 2 with 2 Rb, 1 with 3 Rb
Rb: 2 with 2 Cl, 1 with 3 Cl

Isomer B (Å):
Cl (-3.04, 0.29, -1.11); Cl (1.88, -1.06, -0.14); Rb (-3.96, -1.44, 1.15); Rb (-0.14, 0.42, -1.78); Cl (-1.97, -2.92, 2.81); Rb (0.94, -2.69, 2.17)

Neighbours:
Cl: 3 with 2 Rb
Rb: 3 with 2 Cl

Isomer C (Å):
6
Rb3Cl3
Cl      2.209     -1.652      3.078
Cl      0.456      0.364     -0.963
Rb      2.877     -0.836      0.303
Rb     -2.430      0.979     -0.510
Rb     -0.694     -1.000      3.520
Cl     -3.172      0.110      2.229

Neighbours:
Cl: 3 with 2 Rb
Rb: 3 with 2 Cl

## (RbCl)5 clusters (from a machine-learned potential, ±0.5 kcal/mol)

isomer: A, B, C, D
shape: compact, compact, compact, compact
neighbours per atom: 3.4, 3.2, 3.0, 3.2
relative energy (kcal/mol): 0, 2, 2, 3

Isomer A (Å):
10
Rb5Cl5
Rb      2.031      0.832      1.102
Rb     -2.138     -2.755     -1.948
Cl      1.632      2.038     -1.619
Cl      3.474     -1.637      0.183
Rb     -1.340      1.618     -1.690
Rb      1.624     -1.139     -2.498
Rb      1.239     -3.530      0.848
Cl      0.498     -4.193     -1.986
Cl     -1.336     -0.526     -3.794
Cl     -0.620     -0.897      0.279

Neighbours:
Cl: 4 with 3 Rb, 1 with 5 Rb
Rb: 4 with 3 Cl, 1 with 5 Cl

Isomer B (Å):
Rb (-0.81, 0.38, 9.73); Cl (1.13, -1.59, 4.49); Rb (-0.35, -3.62, 6.07); Cl (-0.76, 1.78, 6.93); Rb (0.46, 1.37, 4.08); Cl (2.96, 2.40, 5.48); Rb (1.54, 3.76, 7.79); Cl (1.96, 1.64, 9.92); Rb (2.22, -0.19, 7.26); Cl (0.16, -2.33, 8.69)

Neighbours:
Cl: 4 with 3 Rb, 1 with 4 Rb
Rb: 3 with 3 Cl, 1 with 2 Cl, 1 with 5 Cl

Isomer C (Å):
Rb (1.44, -1.91, 3.67); Cl (3.79, 0.33, -2.38); Rb (0.53, 2.41, 3.27); Rb (3.21, -1.77, -0.34); Cl (0.96, 0.04, 1.19); Cl (3.15, 3.43, 2.09); Cl (1.85, 0.61, 5.33); Cl (4.28, -2.00, 2.56); Rb (2.35, 2.34, -0.69); Rb (4.42, 0.97, 3.54)

Neighbours:
Cl: 3 with 3 Rb, 1 with 2 Rb, 1 with 4 Rb
Rb: 5 with 3 Cl

## (SiS2)2 clusters (machine-learned potential, ±0.05 eV)

{"isomer": "A", "shape": "flat", "neighbours per atom": "2.0", "relative energy (eV)": "0.0"}
{"isomer": "B", "shape": "long", "neighbours per atom": "2.3", "relative energy (eV)": "0.9"}
{"isomer": "C", "shape": "flat", "neighbours per atom": "2.0", "relative energy (eV)": "1.3"}
{"isomer": "D", "shape": "compact", "neighbours per atom": "2.7", "relative energy (eV)": "1.4"}
{"isomer": "E", "shape": "compact", "neighbours per atom": "2.3", "relative energy (eV)": "1.6"}
{"isomer": "F", "shape": "compact", "neighbours per atom": "2.3", "relative energy (eV)": "1.6"}
{"isomer": "G", "shape": "compact", "neighbours per atom": "2.3", "relative energy (eV)": "1.7"}

Isomer A (Å):
6
Si2S4
Si     -0.742      0.998      0.689
S      -0.875      1.239     -1.406
Si     -0.056     -0.709     -1.352
S      -1.223      2.192      2.118
S       0.077     -0.950      0.744
S       0.425     -1.903     -2.781

Neighbours:
S: 2 with 2 Si, 2 with 1 Si
Si: 2 with 3 S

Isomer B (Å):
Si (-0.22, 0.23, -0.79); Si (-0.52, -1.32, 1.54); S (-0.59, 2.03, -1.76); S (0.51, 0.41, -2.73); S (1.01, 0.08, 0.90); S (-1.74, -1.11, -0.24)

Neighbours:
S: 2 with 1 S and 1 Si, 2 with 2 Si
Si: 1 with 4 S, 1 with 2 S

Isomer C (Å):
Si (-1.08, 1.15, 0.36); S (2.00, -0.36, -0.35); S (0.57, 0.99, -0.97); S (-0.59, -0.23, 1.93); S (2.21, -2.44, 2.50); Si (1.26, -1.12, 1.47)

Neighbours:
S: 2 with 1 S and 1 Si, 1 with 2 Si, 1 with 1 Si
Si: 1 with 2 S, 1 with 3 S

## GeO2 clusters (machine-learned potential, ±0.05 eV)

| isomer | shape | neighbours per atom | relative energy (eV) |
| --- | --- | --- | --- |
| A | straight | 1.3 | 0.0 |
| B | flat | 2.0 | 1.2 |
| C | straight | 1.3 | 2.9 |

Isomer A (Å):
atom,x,y,z
Ge,-0.650,1.414,0.818
O,-0.412,1.102,2.382
O,-0.890,1.726,-0.747

Neighbours:
Ge: 1 with 2 O
O: 2 with 1 Ge

Isomer B (Å):
3
GeO2
O       0.831     -0.229      0.496
Ge     -0.903      0.175      0.452
O       0.222      0.138     -0.929

Neighbours:
Ge: 1 with 2 O
O: 2 with 1 Ge and 1 O

Isomer C (Å):
O (0.00, 0.20, 0.37); Ge (-2.85, 1.11, 0.23); O (-1.23, 0.59, 0.31)

Neighbours:
Ge: 1 with 1 O
O: 1 with 1 O, 1 with 1 Ge and 1 O